**Geometry, calculated (isolated molecules, Å, at the energy minimum)**

11
C3H5ClFN
Cl 0.309 -0.578 -2.491
N -0.477 0.214 1.414
H -0.226 -1.979 -0.687
H -1.652 0.066 -0.354
C 0.005 1.257 0.489
C 0.219 -0.991 -0.756
C -0.614 0.034 -0.053
H 1.231 -1.019 -0.374
H -0.545 2.183 0.550
H 1.079 1.335 0.413
F 0.670 -0.521 1.849
SMILES: F[N@@]1C[C@H]1CCl

32
C14H17F
C 0.569 2.618 -0.171
C -0.209 0.137 -0.063
H 0.296 1.491 2.170
C 0.244 -0.343 1.107
H -0.713 3.029 -1.942
H 0.525 1.718 -2.197
C 0.331 -1.901 -1.433
H 2.645 0.727 1.930
H 2.283 -0.720 2.873
H -0.138 0.497 4.412
C -0.343 -0.063 3.499
C -0.058 2.296 -1.496
C 0.530 0.441 2.350
C -1.532 -0.535 -2.077
C -0.527 1.587 -0.255
H 2.221 0.867 3.641
C -1.008 -2.506 -3.308
H 0.404 -1.415 1.194
C 0.067 -2.773 -2.482
H 1.185 -2.085 -0.796
H -1.489 1.905 0.127
C 2.009 0.326 2.719
H 0.688 -3.637 -2.670
H -1.402 0.038 3.263
H -0.141 -1.117 3.698
F -1.267 -3.342 -4.329
H 1.569 2.252 0.008
H -2.641 -1.221 -3.801
H -2.152 0.338 -1.930
H 0.338 3.567 0.289
C -0.468 -0.777 -1.202
C -1.815 -1.398 -3.128
SMILES: CC(C)/C=C(/c1ccc(F)cc1)C1CC1

14
C3H6BNO3
O 2.643 2.125 -0.777
B 0.911 0.421 -1.022
C -0.963 -0.803 0.226
N 1.628 1.717 -1.310
C -1.211 -1.485 1.494
H -1.693 -0.931 -0.566
O -0.261 -2.002 0.554
H -2.100 -2.088 1.620
H 0.479 0.529 1.062
H -0.728 1.334 0.090
H -0.778 -1.076 2.398
H 1.208 -0.478 -1.728
C -0.112 0.431 0.142
O 0.979 2.306 -2.184
SMILES: O=[N+]([O-])BC[C@@H]1CO1

27
C9H16O2
H -1.119 2.589 -0.165
C -2.027 -1.305 -0.473
H -2.491 -0.872 0.415
H 2.078 -1.256 -1.036
H -0.339 -2.567 -0.919
C -1.655 -0.218 -1.474
C -0.521 0.649 -0.942
C -0.779 -2.057 -0.058
H -0.101 1.234 -1.762
H -0.989 -2.794 0.714
C -0.897 1.593 0.217
H -2.745 -2.001 -0.910
C 2.481 0.241 1.361
C 1.419 0.837 0.458
H 3.001 1.027 1.909
H -2.519 0.406 -1.711
H 0.059 1.072 2.104
C 0.310 1.601 1.184
H 2.033 -0.443 2.080
H 3.233 -0.307 0.790
O 0.182 -1.172 0.516
O 1.364 -0.747 -1.431
H 1.891 1.500 -0.272
H 0.622 2.608 1.457
C 0.635 -0.173 -0.374
H -1.794 1.243 0.726
H -1.332 -0.689 -2.405
SMILES: C[C@@H]1CC[C@@H]2CCCO[C@@]21O